# Bonds broken and formed (computed, isolated molecules, 298.15 K, bond dissociation enthalpies in kcal/mol, machine-learned potential, ±0.5 kcal/mol)

C=C(C)C(CC#N)=NO + water (O) → methanol (CO) + C=CC(CC#N)=NO
Broken: C-C in C=C(C)C(CC#N)=NO 94.3, O-H in water (O) 118.6
Formed: C-O in methanol (CO) 91.8, C-H in C=CC(CC#N)=NO 103.2
ΔH = 212.9 - 195.0 = 17.9 kcal/mol

C=CCC(=NO)C1CO1 + hydrogen ([H][H]) → ethylene (C=C) + CC(=NO)C1CO1
Broken: C-C in C=CCC(=NO)C1CO1 86.8, H-H in hydrogen ([H][H]) 104.1
Formed: C-H in ethylene (C=C) 110.5, C-H in CC(=NO)C1CO1 88.9
ΔH = 190.9 - 199.4 = -8.5 kcal/mol

C=CCC(C)=NO + hydrogen peroxide (OO) → water (O) + CC(CC=CO)=NO
Broken: H-C in C=CCC(C)=NO 111.2, O-O in hydrogen peroxide (OO) 50.1
Formed: H-O in water (O) 118.6, C-O in CC(CC=CO)=NO 112.5
ΔH = 161.3 - 231.1 = -69.8 kcal/mol